# Conformers (calculated, isolated molecules, atoms numbered as in the SMILES, hydrogens last, from a machine-learned potential, ±0.004 eV)

## CC#CCNC(=O)[C@@H](N)OC(C)=O

conformer: shape | energy above the lowest (eV)
1: C3-C4-N5-C6 167°; C4-N5-C6-O7 -4°; N5-C6-C8-N9 155°; C6-C8-N9-H21 42°; C6-C8-O10-C11 88°; hydrogen bond N5-H···O13 2.13 Å | 0.000
2: C3-C4-N5-C6 159°; C4-N5-C6-O7 -3°; N5-C6-C8-N9 154°; C6-C8-N9-H21 169°; C6-C8-O10-C11 88°; hydrogen bond N5-H···O13 2.14 Å | 0.003
3: C3-C4-N5-C6 -138°; C4-N5-C6-O7 0°; N5-C6-C8-N9 27°; C6-C8-N9-H21 71°; C6-C8-O10-C11 -60°; hydrogen bond N9-H···O13 2.25 Å | 0.006
4: C3-C4-N5-C6 114°; C4-N5-C6-O7 7°; N5-C6-C8-N9 28°; C6-C8-N9-H21 -168°; C6-C8-O10-C11 -60°; hydrogen bond N9-H···O13 2.24 Å | 0.016
5: C3-C4-N5-C6 160°; C4-N5-C6-O7 -3°; N5-C6-C8-N9 18°; C6-C8-N9-H21 70°; C6-C8-O10-C11 159° | 0.042

## CC#CCNC(=O)CN

1: C3-C4-N5-C6 -164°; C4-N5-C6-O7 1°; N5-C6-C8-N9 -14°; C6-C8-N9-H18 158° | 0.000
2: C3-C4-N5-C6 136°; C4-N5-C6-O7 2°; N5-C6-C8-N9 14°; C6-C8-N9-H18 86° | 0.003
3: C3-C4-N5-C6 -122°; C4-N5-C6-O7 -3°; N5-C6-C8-N9 -14°; C6-C8-N9-H18 156° | 0.006
4: C3-C4-N5-C6 168°; C4-N5-C6-O7 -1°; N5-C6-C8-N9 158°; C6-C8-N9-H18 46° | 0.076
5: C3-C4-N5-C6 172°; C4-N5-C6-O7 1°; N5-C6-C8-N9 179°; C6-C8-N9-H18 -58° | 0.076

## CC(=O)[C@@H](N)C(=O)NCBr

1: C1-C2-C4-N5 -174°; C2-C4-N5-H15 -15°; C2-C4-C6-O7 74°; C4-C6-N8-C9 -173°; C6-N8-C9-Br10 88°; hydrogen bond N5-H···O3 2.08 Å; hydrogen bond N8-H···N5 2.12 Å | 0.000
2: C1-C2-C4-N5 -170°; C2-C4-N5-H15 -137°; C2-C4-C6-O7 73°; C4-C6-N8-C9 170°; C6-N8-C9-Br10 -87°; hydrogen bond N5-H···O3 2.07 Å | 0.001
3: C1-C2-C4-N5 178°; C2-C4-N5-H15 -128°; C2-C4-C6-O7 67°; C4-C6-N8-C9 172°; C6-N8-C9-Br10 -89°; hydrogen bond N5-H···O3 2.06 Å; hydrogen bond N8-H···N5 2.12 Å | 0.008